## Heats of reaction, calculated (gas phase, 298.15 K, ±0.6 kcal/mol)

reaction	type	reaction enthalpy (kcal/mol)	ΔG (kcal/mol)
CSc1snnc1C + chlorine, ClCl = CSc1snnc1CCl + hydrogen chloride, Cl	chlorination of a saturated carbon	-25.6	-24.7
C[Si](C)(C)C1CCS1 + hydrogen peroxide, OO = C[Si](C)(C)C1CCS1=O + water, O	oxidation of the sulfur atom with hydrogen peroxide	-55.3	-54.2
C[Si](C)(C)C1CCS1 + chlorine, ClCl = C[Si](C)(C)C1CC(Cl)S1 + hydrogen chloride, Cl	chlorination of a saturated carbon	-30.4	-30.1